Heats of reaction, computed (isolated molecules, 298.15 K, ±0.02 eV):

reaction: heat of reaction (eV) | ΔG (eV) | log10 K
- C=CCCCCC=C + Br -> C=CCCCCCCBr: -0.731 | -0.296 | 5.0
- C=CCCCCCO + Br -> CC(Br)CCCCCO: -0.866 | -0.384 | 6.5